**Proton affinities (computed, gas phase, 298.15 K, ±0.5 kcal/mol)**

CN(C(=O)c1cnc(C=O)nn1)c1nnon1

ion formed: atom; proton affinity (kcal/mol)
CN(C(=O)c1cnc(C=O)[nH+]n1)c1nnon1: N; 205.5
CN(C(=O)c1cnc(C=O)n[nH+]1)c1nnon1: N; 199.1
CN(C(=O)c1c[nH+]c(C=O)nn1)c1nnon1: N; 199.1
CN(C(=[OH+])c1cnc(C=O)nn1)c1nnon1: O; 192.7
CN(C(=O)c1cnc(C=O)nn1)c1nno[nH+]1: N; 189.2
CN(C(=O)c1cnc(C=[OH+])nn1)c1nnon1: O; 188.1
CN(C(=O)c1cnc(C=O)nn1)c1non[nH+]1: N; 187.5
CN(C(=O)c1cnc(C=O)nn1)c1n[nH+]on1: N; 171.5

CC(=O)C1CNCCCC(OC(=O)c2nnn[nH]2)C1N

CC(=O)C1CNCCCC(OC(=O)c2nnn[nH]2)C1[NH3+]: N; 233.3
CC(=O)C1C[NH2+]CCCC(OC(=O)c2nnn[nH]2)C1N: N; 233.1
CC(=O)C1CNCCCC(OC(=O)c2[nH]nn[nH+]2)C1N: N; 220.1
CC(=O)C1CNCCCC(OC(=O)c2n[nH+]n[nH]2)C1N: N; 217.4
CC(=O)C1CNCCCC(OC(=O)c2nn[nH+][nH]2)C1N: N; 206.8

CSCC(C)C(C)C

C[SH+]CC(C)C(C)C: S; 205.5

COCC(=O)C(C)=O

C[OH+]CC(=O)C(C)=O: O; 198.1
COCC(=O)C(C)=[OH+]: O; 198.1
COCC(=[OH+])C(C)=O: O; 193.1

CC(=O)CC(=O)NCCO

CC(=O)CC(=[OH+])NCCO: O; 221.5

N#CCC=CC(O)CCl

[NH+]#CCC=CC(O)CCl: N; 189.2
N#CCC=CC([OH2+])CCl: O; 185.3

NN1CCC(C2CC2)C1

N[NH+]1CCC(C2CC2)C1: N; 226.9
[NH3+]N1CCC(C2CC2)C1: N; 217.3

O=C(OCS)C(O)CO

OCC(O)C(=[OH+])OCS: O; 201.9
O=C(OCS)C([OH2+])CO: O; 195.8
O=C([OH+]CS)C(O)CO: O; 185.2